# Bonds broken and formed (computed, gas phase, 298.15 K, bond dissociation enthalpies in kcal/mol, from a machine-learned potential, ±0.6 kcal/mol)

C[Si](C)(C)CC(=O)OC(F)(F)F + water, O -> C[Si](C)(C)CC(=O)OO + fluoroform, FC(F)F: ΔH 65.0 kcal/mol
  broken: O-C in C[Si](C)(C)CC(=O)OC(F)(F)F 98.6, O-H in water, O 118.6
  formed: O-O in C[Si](C)(C)CC(=O)OO 45.6, C-H in fluoroform, FC(F)F 106.6

C=CC1CCN(C#N)C(=O)C1 + hydrogen peroxide, OO -> C=CC1CCN(O)C(=O)C1 + N#CO: ΔH -24.1 kcal/mol
  broken: N-C in C=CC1CCN(C#N)C(=O)C1 115.3, O-O in hydrogen peroxide, OO 50.1
  formed: N-O in C=CC1CCN(O)C(=O)C1 71.9, C-O in N#CO 117.6